Conformers of CC(=O)N[C@@H]1C[C@@H]2[C@@H](CC[C@H]2NC(C)=O)[C@@H](C(=O)NN)C1, calculated (isolated molecules, atoms numbered as in the SMILES, hydrogens last, ±0.004 eV)

| conformer | shape | ΔE (eV) |
| --- | --- | --- |
| 1 | C1-C2-N4-C5 175°; C2-N4-C5-C6 -162°; C10-C11-N12-C13 -149°; C11-N12-C13-C14 177°; C8-C16-C17-O18 -54°; N4 on C5 equatorial; C11 on C7 axial; C9 on C8 equatorial; C17 on C16 axial; hydrogen bond N19-H···O3 2.06 Å | 0.000 |
| 2 | C1-C2-N4-C5 175°; C2-N4-C5-C6 -164°; C10-C11-N12-C13 -173°; C11-N12-C13-C14 179°; C8-C16-C17-O18 -43°; N4 on C5 axial; C11 on C7 equatorial; C9 on C8 axial; C17 on C16 equatorial | 0.044 |
| 3 | C1-C2-N4-C5 174°; C2-N4-C5-C6 -162°; C10-C11-N12-C13 -173°; C11-N12-C13-C14 177°; C8-C16-C17-O18 74°; N4 on C5 axial; C11 on C7 equatorial; C9 on C8 axial; C17 on C16 equatorial | 0.053 |
| 4 | C1-C2-N4-C5 -177°; C2-N4-C5-C6 69°; C10-C11-N12-C13 -147°; C11-N12-C13-C14 -180°; C8-C16-C17-O18 75° | 0.070 |
| 5 | C1-C2-N4-C5 174°; C2-N4-C5-C6 -169°; C10-C11-N12-C13 -155°; C11-N12-C13-C14 179°; C8-C16-C17-O18 -45° | 0.209 |